Reaction thermochemistry (computed, gas phase, 298.15 K, ±3 kJ/mol):

{"reaction": "COC(=O)c1cc(C(F)(F)F)no1 + methane (C) ⇌ COC(=O)c1cc(C)no1 + fluoroform (FC(F)F)", "heat_of_reaction_kj_per_mol": -9.4, "gibbs_energy_of_reaction_kj_per_mol": -18.3}
{"reaction": "COC(=O)c1cc(C(F)(F)F)on1 + chlorine (ClCl) ⇌ O=C(OCCl)c1cc(C(F)(F)F)on1 + hydrogen chloride (Cl)", "heat_of_reaction_kj_per_mol": -113.0, "gibbs_energy_of_reaction_kj_per_mol": -109.2}
{"reaction": "COC(=O)c1cc(C(N)=O)no1 + methane (C) ⇌ methyl formate (COC=O) + Cc1cc(C(N)=O)no1", "heat_of_reaction_kj_per_mol": 7.8, "gibbs_energy_of_reaction_kj_per_mol": -2.6}
{"reaction": "COC(=O)c1cc(CO)no1 + nitric acid (O[N+](=O)[O-]) ⇌ COC(=O)c1onc(CO)c1[N+](=O)[O-] + water (O)", "heat_of_reaction_kj_per_mol": -83.2, "gibbs_energy_of_reaction_kj_per_mol": -74.2}
{"reaction": "COC(=O)c1cc(N)no1 + water (O) ⇌ methanol (CO) + Nc1cc(C(=O)O)on1", "heat_of_reaction_kj_per_mol": 22.7, "gibbs_energy_of_reaction_kj_per_mol": 18.0}
{"reaction": "COC(=O)c1cc(NC(C)=O)no1 + chlorine (ClCl) ⇌ CC(=O)Nc1cc(C(=O)OCCl)on1 + hydrogen chloride (Cl)", "heat_of_reaction_kj_per_mol": -114.3, "gibbs_energy_of_reaction_kj_per_mol": -110.9}
{"reaction": "COC(=O)c1cc(P(C)C)on1 + nitric acid (O[N+](=O)[O-]) ⇌ COC(=O)c1noc(P(C)C)c1[N+](=O)[O-] + water (O)", "heat_of_reaction_kj_per_mol": -87.8, "gibbs_energy_of_reaction_kj_per_mol": -80.8}
{"reaction": "COC(=O)c1cc(S)on1 + nitric acid (O[N+](=O)[O-]) ⇌ COC(=O)c1noc(S)c1[N+](=O)[O-] + water (O)", "heat_of_reaction_kj_per_mol": -92.5, "gibbs_energy_of_reaction_kj_per_mol": -81.9}
{"reaction": "COC(=O)c1cc(SC)no1 + chlorine (ClCl) ⇌ COC(=O)c1onc(SC)c1Cl + hydrogen chloride (Cl)", "heat_of_reaction_kj_per_mol": -98.6, "gibbs_energy_of_reaction_kj_per_mol": -96.4}
{"reaction": "COC(=O)c1ccno1 + nitric acid (O[N+](=O)[O-]) ⇌ COC(=O)c1cc([N+](=O)[O-])no1 + water (O)", "heat_of_reaction_kj_per_mol": -84.8, "gibbs_energy_of_reaction_kj_per_mol": -79.5}
{"reaction": "COCc1cc(-c2ccc(C)cc2)on1 + chlorine (ClCl) ⇌ COC(Cl)c1cc(-c2ccc(C)cc2)on1 + hydrogen chloride (Cl)", "heat_of_reaction_kj_per_mol": -133.2, "gibbs_energy_of_reaction_kj_per_mol": -130.2}